## Bond strengths, calculated (gas phase, 298.15 K, ±0.5 kcal/mol)

### C=CCC(C)CBr

| bond | radicals formed | bond dissociation enthalpy (kcal/mol) |
| --- | --- | --- |
| C-H | [CH]=CCC(C)CBr + [H] | 111.6 |
| C-H | C=[C]CC(C)CBr + [H] | 107.6 |
| C-H | [CH2]C(CBr)CC=C + [H] | 102.7 |
| C-C | [CH]=C + [CH2]C(C)CBr | 101.2 |
| C-H | C=CCC(C)[CH]Br + [H] | 99.6 |
| C-H | C=CC[C](C)CBr + [H] | 93.3 |
| C-C | C=CC[CH]C + [CH2]Br | 89.8 |
| C-C | C=CC[CH]CBr + [CH3] | 86.3 |
| C-H | C=C[CH]C(C)CBr + [H] | 86.0 |
| C-Br | [CH2]C(C)CC=C + [Br] | 72.3 |
| C-C | [CH2]C=C + C[CH]CBr | 71.0 |

### C=CCC(C)CC(=O)O

| bond | radicals formed | bond dissociation enthalpy (kcal/mol) |
| --- | --- | --- |
| C-H | [CH]=CCC(C)CC(=O)O + [H] | 111.1 |
| C-O | C=CCC(C)C[C]=O + [OH] | 109.4 |
| O-H | C=CCC(C)CC([O])=O + [H] | 109.3 |
| C-H | C=[C]CC(C)CC(=O)O + [H] | 107.8 |
| C-H | [CH2]C(CC=C)CC(=O)O + [H] | 102.0 |
| C-C | [CH]=C + [CH2]C(C)CC(=O)O | 101.2 |
| C-H | C=CC[C](C)CC(=O)O + [H] | 98.0 |
| C-H | C=CCC(C)[CH]C(=O)O + [H] | 94.5 |
| C-C | [CH2]C(C)CC=C + O=[C]O | 93.7 |
| C-C | C=CC[CH]CC(=O)O + [CH3] | 89.6 |
| C-H | C=C[CH]C(C)CC(=O)O + [H] | 86.4 |
| C-C | C=CC[CH]C + [CH2]C(=O)O | 85.6 |
| C-C | [CH2]C=C + C[CH]CC(=O)O | 74.1 |